Bond lengths and angles, calculated (gas phase, atoms numbered as in the SMILES, hydrogens last)

COCO[C@H]1SNC[C@H]1C(=O)C/N=N/[C@H]1CS[C@@H]2CCC[C@H]21:

bond: length (Å)
C1-O2: 1.416
O2-C3: 1.392
C3-O4: 1.407
O4-C5: 1.417
C5-S6: 1.842
S6-N7: 1.723
N7-C8: 1.460
C8-C9: 1.530
C9-C10: 1.516
C10=O11: 1.208
C10-C12: 1.523
C12-N13: 1.458
N13=N14: 1.239
N14-C15: 1.473
C15-C16: 1.533
C16-S17: 1.844
S17-C18: 1.808
C18-C19: 1.518
C19-C20: 1.556
C20-C21: 1.559
C21-C22: 1.523
C9-C5: 1.530
C22-C15: 1.523
C22-C18: 1.518
C1-H23: 1.091
C1-H24: 1.094
C1-H25: 1.086
C3-H26: 1.092
C3-H27: 1.090
C5-H28: 1.086
N7-H29: 1.015
C8-H30: 1.088
C8-H31: 1.088
C9-H32: 1.096
C12-H33: 1.092
C12-H34: 1.090
C15-H35: 1.092
C16-H36: 1.088
C16-H37: 1.086
C18-H38: 1.096
C19-H39: 1.088
C19-H40: 1.090
C20-H41: 1.088
C20-H42: 1.088
C21-H43: 1.089
C21-H44: 1.088
C22-H45: 1.096

angle: value (degrees)
C1-O2-C3: 113.2
O2-C3-O4: 113.6
C3-O4-C5: 114.1
O4-C5-S6: 112.6
O4-C5-C9: 107.5
S6-C5-C9: 104.0
C5-S6-N7: 96.0
S6-N7-C8: 106.2
N7-C8-C9: 107.0
C8-C9-C10: 112.6
C8-C9-C5: 106.7
C10-C9-C5: 113.1
C9-C10-O11: 121.6
C9-C10-C12: 119.3

COCO[C@H]1SNC[C@H]1C(=O)C/N=N/[C@@H]1CS[C@H]2CCC[C@H]12:

bond: length (Å)
C1-O2: 1.412
O2-C3: 1.405
C3-O4: 1.386
O4-C5: 1.417
C5-S6: 1.833
S6-N7: 1.733
N7-C8: 1.465
C8-C9: 1.527
C9-C10: 1.513
C10=O11: 1.207
C10-C12: 1.525
C12-N13: 1.466
N13=N14: 1.239
N14-C15: 1.477
C15-C16: 1.533
C16-S17: 1.845
S17-C18: 1.807
C18-C19: 1.517
C19-C20: 1.555
C20-C21: 1.560
C21-C22: 1.524
C9-C5: 1.525
C22-C15: 1.520
C22-C18: 1.517
C1-H23: 1.094
C1-H24: 1.094
C1-H25: 1.085
C3-H26: 1.092
C3-H27: 1.100
C5-H28: 1.089
N7-H29: 1.015
C8-H30: 1.088
C8-H31: 1.087
C9-H32: 1.096
C12-H33: 1.087
C12-H34: 1.093
C15-H35: 1.093
C16-H36: 1.088
C16-H37: 1.085
C18-H38: 1.092
C19-H39: 1.091
C19-H40: 1.088
C20-H41: 1.089
C20-H42: 1.088
C21-H43: 1.090
C21-H44: 1.088
C22-H45: 1.096

angle: value (degrees)
C1-O2-C3: 111.2
O2-C3-O4: 108.9
C3-O4-C5: 113.5
O4-C5-S6: 112.4
O4-C5-C9: 107.1
S6-C5-C9: 103.6
C5-S6-N7: 95.7
S6-N7-C8: 106.6
N7-C8-C9: 106.2
C8-C9-C10: 115.7
C8-C9-C5: 105.4
C10-C9-C5: 111.1
C9-C10-O11: 122.5
C9-C10-C12: 115.7